Computed enthalpies of isomers (isolated molecules, 298.15 K)

C11H17N3OS (±0.7 kcal/mol):

| isomer | enthalpy above the lowest of these (kcal/mol) |
| --- | --- |
| CSc1nc(NC(C)=O)cc(C(C)(C)C)n1 | 0.0 |
| COc1cnc(S)c(NC2CCCC2)c1N | 34.3 |
| C=C(C[C@@](C)(CN)c1ncc(N)s1)C(C)=O | 38.9 |

C9H19NSi (±0.2 kcal/mol):

| isomer | enthalpy above the lowest of these (kcal/mol) |
| --- | --- |
| CC(C)/N=C/C=C/[Si](C)(C)C | 0.0 |
| CC(C)/N=C/C=C\[Si](C)(C)C | 2.1 |
| CC(C)/N=C\C=C\[Si](C)(C)C | 3.9 |
| CC(C)/N=C\C=C/[Si](C)(C)C | 6.2 |

C13H27ClN4O (±0.3 kcal/mol):

| isomer | enthalpy above the lowest of these (kcal/mol) |
| --- | --- |
| NNCN1CO[C@@H](CNC2CCCCC2)C[C@H](Cl)C1 | 0.0 |
| NNCN1CO[C@@H](CNC2CCCCC2)C[C@@H](Cl)C1 | 0.2 |

C6H7NO2S (±0.5 kcal/mol):

| isomer | enthalpy above the lowest of these (kcal/mol) |
| --- | --- |
| CCc1csc(C(=O)O)n1 | 0.0 |
| CC(=O)Oc1csc(C)n1 | 8.3 |

C6H8F2N2O3 (±0.6 kcal/mol):

| isomer | enthalpy above the lowest of these (kcal/mol) |
| --- | --- |
| NC(=O)[C@@]1(C(F)(F)C=O)COCN1 | 0.0 |
| CC(=O)NCC(=O)O/N=C/C(F)F | 19.3 |
| NC(=O)[C@@]1(C(F)F)CC[C@@H]1[N+](=O)[O-] | 52.2 |

C10H14N2O4 (±0.7 kcal/mol):

| isomer | enthalpy above the lowest of these (kcal/mol) |
| --- | --- |
| C[C@@]1(C#N)CNC[C@@H](C(=O)O)[C@@H](O)[C@H]1C=O | 0.0 |
| COc1nccnc1C(=O)OCC(C)(C)O | 0.7 |
| CC(=O)Nc1cc(OC(C)=O)oc1N(C)C | 4.2 |
| Cc1cccc(OCCOC(=O)O)c1NN | 5.8 |
| CC(=O)[C@@]1([C@H](O)c2cnno2)CCCOC1 | 43.3 |
| N[C@@](O)(CCO)Cc1ccc([N+](=O)[O-])cc1 | 49.9 |
| CN(C)C(O)(O)Cc1ccc([N+](=O)[O-])cc1 | 54.8 |
| CO[C@@](O)(CN)Cc1ccc([N+](=O)[O-])cc1 | 56.3 |
| NCCOCOCc1ccc([N+](=O)[O-])cc1 | 74.1 |
| COC(=O)[C@@H]1[C@@H]2C[C@@H](O)C[C@H](NO)[C@@]12C#N | 76.0 |